Enthalpies of isomers (calculated, gas phase, 298.15 K)

C12H19N5O (±0.012 eV):

| isomer | ΔH relative to the lowest isomer listed (eV) |
| --- | --- |
| CC(=O)[C@@]1(C)CCCC[C@@H](/N=N/c2cnn[nH]2)C1 | 0.012 |
| CC(=O)[C@@]1(C)CCCC[C@H](/N=N/c2cnn[nH]2)C1 | 0.000 |

C18H28F3N (±0.04 eV):

| isomer | ΔH relative to the lowest isomer listed (eV) |
| --- | --- |
| CN(C)[C@@]12CCC[C@@H]1CC[C@@H](/C(=C\C1CCC1)C(F)(F)F)C2 | 0.990 |
| FC(F)(F)[C@@H]1C[C@@H]2[C@@H]3CCN[C@H](CCC4CCCC4)[C@@H]3C[C@@H]21 | 0.000 |

C5H10NOPS (±0.008 eV):

| isomer | ΔH relative to the lowest isomer listed (eV) |
| --- | --- |
| CP(C)/C=N\C(=O)CS | 0.046 |
| CP(C)/C=N/C(=O)CS | 0.000 |

C14H15NS (±0.03 eV):

| isomer | ΔH relative to the lowest isomer listed (eV) |
| --- | --- |
| C#CC/C=C/S[C@@H](C=C)c1ccc(N)cc1 | 3.197 |
| C#CC[C@@H](C=C)S/C=C/c1ccc(N)cc1 | 3.060 |
| C=C[C@@H](S)C[C@H](C=C)c1ccc(C#N)cc1 | 1.650 |
| CSc1cccc(NCc2ccccc2)c1 | 0.420 |
| c1ccc(CCSCc2ccncc2)cc1 | 0.406 |
| c1cc(SCc2ccc3c(c2)CCC3)c[nH]1 | 0.364 |
| Sc1cccc(NCCc2ccccc2)c1 | 0.316 |
| Cc1ccc(CSCc2ccncc2)cc1 | 0.305 |
| SCNc1cccc(Cc2ccccc2)c1 | 0.294 |
| CSc1cc(C)nc(Cc2ccccc2)c1 | 0.109 |
| CSc1cc(C)cc(Cc2ccccc2)n1 | 0.052 |
| CSCc1cccc(-c2ccc(N)cc2)c1 | 0.000 |

C14H21N3O3S (±0.013 eV):

| isomer | ΔH relative to the lowest isomer listed (eV) |
| --- | --- |
| CC(=O)N[C@@H]1C[C@]2(C(=O)NC3(C(N)=O)CC3)CCC[C@H]2S1 | 0.539 |
| CC(=O)N[C@@H]1C[C@@]2(C(=O)NC3(C(N)=O)CC3)CCC[C@@H]2S1 | 0.436 |
| CC(=O)N[C@@H]1C[C@]2(C(=O)NC3(C(N)=O)CC3)CCC[C@@H]2S1 | 0.174 |
| CC(=O)N[C@@H]1C[C@@]2(C(=O)NC3(C(N)=O)CC3)CCC[C@H]2S1 | 0.000 |

C15H31NO2Si (±0.04 eV):

| isomer | ΔH relative to the lowest isomer listed (eV) |
| --- | --- |
| CCO[C@@H]1C[C@]2([Si](C)(C)C)COCC[C@H]2CCCN1 | 0.560 |
| C[C@@]1(CO)[C@@H]([Si](C)(C)C)CCC[C@@H]2OCCC[C@]21N | 0.000 |

C16H29NO (±0.012 eV):

| isomer | ΔH relative to the lowest isomer listed (eV) |
| --- | --- |
| CCC(=O)N[C@@H]1CCC[C@H](C)[C@@H]2CCCCC[C@@H]21 | 0.138 |
| CCC(=O)N[C@@H]1CCC[C@@H](C)[C@H]2CCCCC[C@@H]21 | 0.133 |
| CCC(=O)N[C@@H]1CCC[C@@H](C)[C@H]2CCCCC[C@H]21 | 0.043 |
| CCC(=O)N[C@@H]1CCC[C@@H](C)[C@@H]2CCCCC[C@@H]21 | 0.000 |

C7H13N5O3S (±0.011 eV):

| isomer | ΔH relative to the lowest isomer listed (eV) |
| --- | --- |
| CC[C@@](C)([C@H](Nc1nnns1)OC)[N+](=O)[O-] | 0.065 |
| CC[C@@](C)([C@@H](Nc1nnns1)OC)[N+](=O)[O-] | 0.000 |